## Computed proton affinities (isolated molecules, 298.15 K, from a machine-learned potential, ±0.4 kcal/mol)

### BrC1COO1

ion formed,atom,proton affinity (kcal/mol)
BrC1CO[OH+]1,O,169.5
BrC1C[OH+]O1,O,169.0

### NC[N+](=O)[O-]

ion formed,atom,proton affinity (kcal/mol)
[NH3+]C[N+](=O)[O-],N,195.1

### COCC(C)(C)C(C)=O

ion formed,atom,proton affinity (kcal/mol)
COCC(C)(C)C(C)=[OH+],O,214.4